# Calculated heats of reaction (gas phase, 298.15 K, ±0.02 to 0.05 eV)

reaction                                                                                             type                                                                ΔH (eV)  Gibbs energy of reaction (eV)
COn1ccc(=O)c([N+](=O)[O-])c1 + O → COn1ccc(=O)cc1 + O[N+](=O)[O-]                                    reverse of the nitration of the aromatic ring with nitric acid      1.027    0.968
COn1ccc(=O)cc1Cl + Cl → COn1ccc(=O)cc1 + ClCl                                                        reverse of the chlorination of the aromatic ring                    1.110    1.079
COn1ccc(=O)c(Cl)c1 + Cl → COn1ccc(=O)cc1 + ClCl                                                      reverse of the chlorination of the aromatic ring                    1.163    1.140
COn1ccc(=O)cc1[N+](=O)[O-] + O → COn1ccc(=O)cc1 + O[N+](=O)[O-]                                      reverse of the nitration of the aromatic ring with nitric acid      0.881    0.805
COC(=O)C1CCC1CN + O → NCC1CCC1C(=O)O + CO                                                            reverse of the esterification with methanol                         0.122    0.102
NCC1CCC1 + O=C=O → NCC1CCC1C(=O)O                                                                    reverse of the loss of carbon dioxide                               0.050    0.555
CC(CN)C(C)C(=O)O → NCC1CCC1C(=O)O + [H][H]                                                           reverse of the opening of the four-membered ring with hydrogen      1.365    1.023
NCC1C(Cl)CC1C(=O)O + Cl → NCC1CCC1C(=O)O + ClCl                                                      reverse of the chlorination of a saturated carbon                   1.316    1.291
FC1CCC(SCCl)CS1 + Cl → CSC1CCC(F)SC1 + ClCl                                                          reverse of the chlorination of a saturated carbon                   1.065    1.024
CS(=O)C1CCC(F)SC1 + O → CSC1CCC(F)SC1 + OO                                                           reverse of the oxidation of the sulfur atom with hydrogen peroxide  2.227    2.156
CSC1CSC(F)C(Cl)C1 + Cl → CSC1CCC(F)SC1 + ClCl                                                        reverse of the chlorination of a saturated carbon                   1.257    1.229
CSC1CCC(F)S(=O)C1 + O → CSC1CCC(F)SC1 + OO                                                           reverse of the oxidation of the sulfur atom with hydrogen peroxide  2.086    2.024
COc1nc(N(C)C)[nH]c1[N+](=O)[O-] + O → COc1c[nH]c(N(C)C)n1 + O[N+](=O)[O-]                            reverse of the nitration of the aromatic ring with nitric acid      1.445    1.378
CN(C)c1nc(OCCl)c[nH]1 + Cl → COc1c[nH]c(N(C)C)n1 + ClCl                                              reverse of the chlorination of a saturated carbon                   1.370    1.326
COc1nc(N(C)C)[nH]c1Cl + Cl → COc1c[nH]c(N(C)C)n1 + ClCl                                              reverse of the chlorination of the aromatic ring                    1.111    1.102
COc1c[nH]c(N(C)CCl)n1 + Cl → COc1c[nH]c(N(C)C)n1 + ClCl                                              reverse of the chlorination of a saturated carbon                   1.436    1.383
COc1cccc(Oc2cc3c(cc2C)C(Cl)CNCCC3)c1 + Cl → COc1cccc(Oc2cc3c(cc2C)CCNCCC3)c1 + ClCl                  reverse of the chlorination of a saturated carbon                   1.206    1.171
COc1cc(Oc2cc3c(cc2C)CCNCCC3)ccc1Cl + Cl → COc1cccc(Oc2cc3c(cc2C)CCNCCC3)c1 + ClCl                    reverse of the chlorination of the aromatic ring                    1.217    1.182
COc1cccc(Oc2cc3c(cc2C)CCNCCC3)c1[N+](=O)[O-] + O → COc1cccc(Oc2cc3c(cc2C)CCNCCC3)c1 + O[N+](=O)[O-]  reverse of the nitration of the aromatic ring with nitric acid      0.986    0.933
COc1cccc(Oc2cc3c(cc2C)CCNCCC3Cl)c1 + Cl → COc1cccc(Oc2cc3c(cc2C)CCNCCC3)c1 + ClCl                    reverse of the chlorination of a saturated carbon                   1.331    1.289
CC(=O)Nc1c([N+](=O)[O-])ccc2cc(N)[nH]c12 + O → CC(=O)Nc1cccc2cc(N)[nH]c12 + O[N+](=O)[O-]            reverse of the nitration of the aromatic ring with nitric acid      1.471    1.385
CC(=O)Nc1ccc([N+](=O)[O-])c2cc(N)[nH]c12 + O → CC(=O)Nc1cccc2cc(N)[nH]c12 + O[N+](=O)[O-]            reverse of the nitration of the aromatic ring with nitric acid      1.435    1.366
CC(=O)Nc1ccc(Cl)c2cc(N)[nH]c12 + Cl → CC(=O)Nc1cccc2cc(N)[nH]c12 + ClCl                              reverse of the chlorination of the aromatic ring                    1.319    1.296
CC(=O)Nc1cc(Cl)cc2cc(N)[nH]c12 + Cl → CC(=O)Nc1cccc2cc(N)[nH]c12 + ClCl                              reverse of the chlorination of the aromatic ring                    1.283    1.263
C[Si](C)(CCl)CC(=O)Cc1ccc(Cl)cc1 + Cl → C[Si](C)(C)CC(=O)Cc1ccc(Cl)cc1 + ClCl                        reverse of the chlorination of a saturated carbon                   1.138    1.101
C[Si](C)(C)CC(O)(O)Cc1ccc(Cl)cc1 → C[Si](C)(C)CC(=O)Cc1ccc(Cl)cc1 + O                                reverse of the hydration of the carbonyl group                      0.168    -0.346
C[Si](C)(C)CC(O)(C#N)Cc1ccc(Cl)cc1 → C[Si](C)(C)CC(=O)Cc1ccc(Cl)cc1 + C#N                            reverse of the addition of hydrogen cyanide to the carbonyl group   0.378    -0.120
C[Si](C)(C)CC(=O)Cc1ccc(Cl)c([N+](=O)[O-])c1 + O → C[Si](C)(C)CC(=O)Cc1ccc(Cl)cc1 + O[N+](=O)[O-]    reverse of the nitration of the aromatic ring with nitric acid      1.017    0.953
CC(=O)Oc1cocc1[N+](=O)[O-] + O → CC(=O)Oc1ccoc1 + O[N+](=O)[O-]                                      reverse of the nitration of the aromatic ring with nitric acid      1.047    0.970
CC + O=COc1ccoc1 → CC(=O)Oc1ccoc1 + C                                                                reverse of the exchange of groups with methane                      -0.440   -0.434
CC(=O)Oc1ccoc1Cl + Cl → CC(=O)Oc1ccoc1 + ClCl                                                        reverse of the chlorination of the aromatic ring                    1.048    1.031
O=C(CCl)Oc1ccoc1 + Cl → CC(=O)Oc1ccoc1 + ClCl                                                        reverse of the chlorination of a saturated carbon                   0.973    0.937
COc1cccc(CCCC2CC2)c1 → COc1cccc(C=CCC2CC2)c1 + [H][H]                                                reverse of the hydrogenation of the C=C bond                        1.140    0.745
C=Cc1cccc(OC)c1 + CCC1CC1 → COc1cccc(C=CCC2CC2)c1 + C                                                reverse of the exchange of groups with methane                      -0.222   -0.122
COc1cccc(C=CCC(C)C)c1 → COc1cccc(C=CCC2CC2)c1 + [H][H]                                               reverse of the opening of the three-membered ring with hydrogen     1.654    1.308
COc1cc(C=CCC2CC2)ccc1[N+](=O)[O-] + O → COc1cccc(C=CCC2CC2)c1 + O[N+](=O)[O-]                        reverse of the nitration of the aromatic ring with nitric acid      1.105    1.039
CC(C)(CCl)C1=CC(=O)C=CC1=O + Cl → CC(C)(C)C1=CC(=O)C=CC1=O + ClCl                                    reverse of the chlorination of a saturated carbon                   1.261    1.230
CC(C)(C)C1=CC(=O)CC(Br)C1=O → CC(C)(C)C1=CC(=O)C=CC1=O + Br                                          reverse of the addition of hydrogen bromide to the C=C bond         0.465    -0.003
CC(C)(C)C1=CC(=O)CC(Cl)C1=O → CC(C)(C)C1=CC(=O)C=CC1=O + Cl                                          reverse of the addition of hydrogen chloride to the C=C bond        0.353    -0.110
CC(C)(C)C1=CC(=O)C=CC1(O)C#N → CC(C)(C)C1=CC(=O)C=CC1=O + C#N                                        reverse of the addition of hydrogen cyanide to the carbonyl group   0.054    -0.436